**Bond dissociation enthalpies of COCc1ccnnc1 (calculated, isolated molecules, 298.15 K, ±2 kJ/mol)**

| bond | radicals formed | bond dissociation enthalpy (kJ/mol) |
| --- | --- | --- |
| C-O | methoxy radical (C[O]) + [CH2]c1ccnnc1 | 306.9 |
| C-H | CO[CH]c1ccnnc1 + hydrogen atom ([H]) | 343.2 |
| C-O | methyl radical ([CH3]) + [O]Cc1ccnnc1 | 353.1 |
| C-H | [CH2]OCc1ccnnc1 + hydrogen atom ([H]) | 406.3 |
| C-C | [CH2]OC + [c]1ccnnc1 | 411.5 |
| C-H | COCc1[c]nncc1 + hydrogen atom ([H]) | 450.8 |
| C-H | COCc1c[c]nnc1 + hydrogen atom ([H]) | 454.6 |
| C-H | COCc1[c]cnnc1 + hydrogen atom ([H]) | 467.0 |